Calculated positions (Å), a relaxed molecule. Atoms in no particular order

atom x y z
H1 -3.496 -0.104 -2.409
C2 1.911 -1.559 1.560
H3 -2.926 1.825 -0.759
N4 1.456 -1.344 0.299
C5 -2.425 -0.296 -2.343
C6 -2.072 1.290 -0.341
H7 -0.710 2.310 -1.690
H8 -1.911 0.415 -2.989
O9 2.896 -0.996 2.012
C10 1.119 -2.570 2.352
H11 -2.211 1.187 0.735
H12 0.082 -2.621 2.027
H13 0.566 2.445 1.610
H14 1.694 1.101 1.432
O15 0.629 0.544 -2.259
H16 -2.208 -1.308 -2.666
C17 -0.800 2.113 -0.626
H18 1.169 -2.305 3.404
C19 0.681 1.430 1.231
N20 0.406 1.437 -0.194
H21 2.491 -0.829 -1.456
C22 2.055 -0.361 -0.577
H23 2.841 0.139 -0.016
H24 -0.008 0.773 1.768
H25 -0.871 3.064 -0.098
O26 -1.503 -1.006 -0.261
H27 1.573 -3.551 2.224
H28 0.556 -1.715 0.044
C29 0.986 0.590 -1.087
C30 -1.968 -0.099 -0.928

Bonds of each atom but hydrogen, with their lengths:
C2: N4 1.358, O9 1.221, C10 1.509
N4: C2 1.358, C22 1.447, H28 1.006
C5: H1 1.090, H8 1.090, H16 1.084, C30 1.500
C6: H3 1.091, H11 1.090, C17 1.542, C30 1.512
O9: C2 1.221
C10: C2 1.509, H12 1.088, H18 1.086, H27 1.089
O15: C29 1.226
C17: C6 1.542, H7 1.086, N20 1.448, H25 1.090
C19: H13 1.090, H14 1.084, N20 1.451, H24 1.093
N20: C17 1.448, C19 1.451, C29 1.361
C22: N4 1.447, H21 1.087, H23 1.087, C29 1.519
O26: C30 1.218
C29: O15 1.226, N20 1.361, C22 1.519
C30: C5 1.500, C6 1.512, O26 1.218

Double bonds: C2=O9, O15=C29, O26=C30

SMILES: CC(=O)CCN(C)C(=O)CNC(C)=O

Atoms in the order of the SMILES: C5, C30, O26, C6, C17, N20, C19, C29, O15, C22, N4, C2, C10, O9